# Tautomeric equilibria (calculated, gas phase, 298.15 K, ±0.6 kcal/mol)

tautomer A: tautomer B, ΔH (A to B) (kcal/mol), ΔG (A to B) (kcal/mol), B at equilibrium (%)
- CC(=O)NCC(=O)C=CCC1CC1: CC(O)=NCC(=O)CC=CC1CC1, 15.8, 17.3, <1
- CC(=O)NCC(=O)C=CCC1CC1: CC(=O)N=CC(O)=CCCC1CC1, 11.1, 11.8, <1
- CC(=O)NCC(=O)C=CCC1CC1: CC(O)=NCC(O)=CC=CC1CC1, 20.7, 21.2, <1
- CC(=O)NCC(=O)C=CCC1CC1: C=C(O)NC=C(O)C=CCC1CC1, 34.6, 35.3, <1